**Enthalpies of isomers, calculated (isolated molecules, 298.15 K, ±0.012 eV)**

C6H10N2O

isomer,enthalpy above the lowest of these (eV)
CC(C)(CC#N)C(N)=O,0.000
CC(=O)N(C)CCC#N,0.540
CCc1c[nH]c(CO)n1,0.586
C=CN1C[C@@H](N)CC1=O,0.688
NC(=O)/C=C/[C@@H]1C[C@H]1N,1.374
Cc1ncoc1N(C)C,1.436
CC/N=C(\CC#N)OC,1.462
N#CC/C=N/CCCO,1.575
CO[C@@H]1CCN[C@H]1C#N,1.684
CO[C@@H]1CCN(C#N)C1,1.833
Cc1onnc1C(C)C,1.982
CN(C)C1=C[C@@H]1C(N)=O,2.634

C13H21ClN4O2S

isomer,enthalpy above the lowest of these (eV)
CO[C@@H]1N[C@@H]2CS[C@@H](Cl)CCC[C@H]2[C@@H]1[C@H](O)c1ncn[nH]1,0.000
CO[C@@H]1N[C@@H]2CS[C@@H](Cl)CCC[C@@H]2[C@H]1[C@@H](O)c1ncn[nH]1,0.149
CO[C@@H]1N[C@@H]2CS[C@H](Cl)CCC[C@@H]2[C@H]1[C@@H](O)c1ncn[nH]1,0.181
CO[C@@H]1N[C@@H]2CS[C@H](Cl)CCC[C@H]2[C@H]1[C@@H](O)c1ncn[nH]1,0.235

C9H9NO2

isomer,enthalpy above the lowest of these (eV)
C#C[C@@H]1C(=O)NC(=O)[C@H]1CC=C,0.000
C#C[C@@H]1C(=O)NC(=O)[C@@H]1CC=C,0.054

C9H17FNOP

isomer,enthalpy above the lowest of these (eV)
CP(C)[C@@H]1CCCC[C@H]1/C(F)=N/O,0.000
CP(C)[C@@H]1CCCC[C@@H]1/C(F)=N/O,0.045
CP(C)[C@@H]1CCCC[C@H]1/C(F)=N\O,0.072
CP(C)[C@@H]1CCCC[C@@H]1/C(F)=N\O,0.125